**Computed geometry (gas phase, Å, at the energy minimum)**

**N/C=C\[C@@H]1C[C@@H]1C(F)(F)F, C6H8F3N**

Rotational constants (GHz): 2.015, 1.052, 0.868

18
N/C=C\[C@@H]1C[C@@H]1C(F)(F)F C6H8F3N
N 2.1156 -1.2320 0.6441
C 1.5252 -1.3140 -0.6122
C -0.9466 0.7332 0.6480
H -0.1358 -1.2025 -1.8689
H -2.9033 -0.2747 0.4219
F -0.7653 3.0370 0.3236
C 0.2315 -1.0784 -0.8615
H 2.1811 -1.6443 -1.4051
H -1.1091 0.9119 1.7007
F -0.1776 1.7836 -1.3238
C -0.7230 -0.7042 0.2108
H 1.6637 -0.5853 1.2711
F 1.0658 1.9131 0.4327
H -2.1479 0.2825 -1.1441
H -0.7673 -1.3977 1.0429
C -2.0070 -0.0041 -0.1128
C -0.2091 1.8568 0.0081
H 3.1091 -1.0809 0.6243

**N/C=C\[C@@H]1C[C@H]1C(F)(F)F, C6H8F3N**

Rotational constants (GHz): 2.202, 0.911, 0.745

18
N/C=C\[C@@H]1C[C@H]1C(F)(F)F C6H8F3N
F -2.9137 0.8314 1.1579
C 0.2282 0.4219 -0.7768
C -0.2736 1.8070 -0.4973
C 1.6376 0.0605 -0.4887
H -0.2386 -0.0647 -1.6258
H 1.3963 -2.7313 1.1546
H 3.0182 -1.3355 0.2628
H 2.4224 0.7415 -0.7838
F -2.1679 -1.1267 0.6644
N 1.0969 -2.1160 0.4203
C -2.1017 0.1760 0.3198
H -0.2839 0.6163 1.3791
H 0.1247 -1.8631 0.4876
F -2.6294 0.2787 -0.9053
H -1.0091 2.2202 -1.1698
C -0.7044 0.6746 0.3857
H 0.4203 2.5129 -0.0678
C 1.9776 -1.1036 0.0832

**CO[C@@H]1N[C@@H]1F, C3H6FNO**

Rotational constants (GHz): 7.713, 2.553, 2.213

12
CO[C@@H]1N[C@@H]1F C3H6FNO
H -0.3189 -1.2915 1.9027
H 1.5980 -0.5160 -1.3000
N 1.0500 0.2029 -0.8473
O -0.8048 0.3198 0.6882
F -0.3879 1.9204 -1.5664
C -0.1882 -0.2070 1.8518
H -0.5382 -1.2936 -0.5906
C -0.2935 -0.2440 -0.4488
H 0.8755 0.0317 1.8591
H -0.2286 0.2175 -2.6252
H -0.6767 0.2549 2.7028
C -0.0866 0.6051 -1.6262

**O=C(N[C@@H]1CCC[C@H]1[C@H](O)c1ccsn1)c1nncc2scnc12, C15H15N5O2S2**

Rotational constants (GHz): 0.376, 0.097, 0.087

39
O=C(N[C@@H]1CCC[C@H]1[C@H](O)c1ccsn1)c1nncc2scnc12 C15H15N5O2S2
O -1.9269 0.7087 1.1432
H -2.2850 -1.8078 1.8908
N 1.2860 -0.5643 0.1406
C 4.8268 1.9071 -2.0145
C 1.4689 0.7605 0.2367
C 4.1361 2.9384 -1.3767
N 3.3541 0.3478 -1.1886
C -0.7552 -3.3340 1.5732
H -4.4258 0.5938 1.0012
H 1.9391 -1.0681 -0.4412
C 0.2499 -1.2521 0.8781
C 3.0028 2.6369 -0.6158
H -0.8614 -4.3194 1.1241
N 2.3816 3.7209 -0.0313
C -4.3856 0.1013 0.0449
H 5.7082 2.0818 -2.6149
C -1.8008 -0.0280 -0.0549
C -5.4602 -0.2710 -0.7160
C 3.0255 4.7983 -0.3388
S -4.9034 -1.0021 -2.1440
H -0.9274 -1.8156 -0.8233
O 0.7653 1.5150 0.8982
N -3.3063 -0.8442 -1.7868
C -1.0957 -1.3687 0.1618
H 0.0943 -0.6996 1.8072
H -1.0661 1.1308 1.2853
N 4.4345 0.6475 -1.9191
H -2.6451 -2.8626 0.5295
C -1.8407 -2.3566 1.0594
H -0.8316 -3.4651 2.6510
H 0.9970 -3.1711 0.2878
H -1.2281 0.5475 -0.7897
S 4.4313 4.6301 -1.3525
C 2.6509 1.2740 -0.5512
H 2.7290 5.7788 0.0020
C -3.1790 -0.2501 -0.6140
H -6.5088 -0.1459 -0.5024
H 1.3529 -2.7913 1.9703
C 0.5985 -2.7019 1.1908

**CS(=O)(=O)[C@@H]1CNc2cnc(O)nc2C1, C8H11N3O3S**

Rotational constants (GHz): 1.242, 0.346, 0.317

26
CS(=O)(=O)[C@@H]1CNc2cnc(O)nc2C1 C8H11N3O3S
H 1.2843 0.1603 -2.1617
N -0.8581 -1.4816 -1.6531
C 1.0011 -0.8299 2.0215
H 0.1286 -0.2368 2.2738
H 2.5297 1.3503 -0.5736
O 2.4294 1.3309 2.2653
O 3.3652 -0.5934 0.9983
C -2.1578 -1.6987 -1.5398
H -3.5769 -2.7922 -2.0324
H 0.4494 2.5243 -0.9250
C -0.3698 -0.4299 -0.9929
C 1.1028 -0.1654 -1.1358
O -2.6317 -2.7593 -2.2123
H -3.2370 0.6462 0.4022
H -1.3376 2.1469 0.7807
N -0.6541 1.4476 0.5372
C 1.6121 0.9102 -0.1774
H 0.9642 2.7292 0.7639
H 1.4549 -1.2657 2.9091
C -1.1874 0.3968 -0.2177
H 0.7673 -1.6114 1.3034
H 1.6556 -1.0970 -1.0145
C -2.5361 0.0582 -0.1798
S 2.2480 0.2313 1.3611
C 0.5885 2.0142 0.0366
N -3.0346 -0.9850 -0.8372

**N#CCSCCF, C4H6FNS**

Rotational constants (GHz): 2.793, 1.639, 1.303

13
N#CCSCCF C4H6FNS
H -0.9501 1.0696 0.0407
N -0.0236 1.1168 2.7858
C 1.4058 -0.1866 1.0273
S 1.3137 0.6105 -0.6001
H 1.0603 -1.2149 0.9759
H 2.4586 -0.1748 1.3021
C 0.6304 0.5365 2.0288
C -0.4718 0.6673 -0.8528
H -2.1563 -0.5266 -1.4465
H -0.5984 -1.0670 -2.1285
H -0.6193 1.3851 -1.6605
C -1.0905 -0.6481 -1.2526
F -0.9589 -1.5679 -0.2195